# Computed enthalpies of isomers (gas phase, 298.15 K)

## C2H6O3S (±0.013 eV)

isomer	ΔH relative to the lowest isomer listed (eV)
C[S@@](=O)COO	3.684
CS(=O)(=O)CO	0.634
CCS(=O)(=O)O	0.000

## C7H8N4O2 (±0.02 eV)

isomer	ΔH relative to the lowest isomer listed (eV)
CC(=O)Nc1ccnc(C(N)=O)n1	0.057
CC(=O)Nc1nccc(C(N)=O)n1	0.000

## C9H18N2O (±0.01 eV)

isomer	ΔH relative to the lowest isomer listed (eV)
CN[C@@]1(NC(C)=O)CC[C@@H](C)C1	0.008
CN[C@@]1(NC(C)=O)CC[C@H](C)C1	0.000

## C19H20N2O2 (±0.04 eV)

isomer	ΔH relative to the lowest isomer listed (eV)
C=C[C@@H]1OC[C@@H](C(C)=O)C[C@H]1/C=C/c1ccc2ccnnc2c1	3.702
O[C@@H]1CCCc2ccc3cc(Cc4ncno4)ccc3c2CC1	2.188
O=C(NC1CCCCCC1)c1ccc2c(ccc3cnoc32)c1	1.816
O=C(Nc1ccncc1)[C@@H](C(=O)C1CCCC1)c1ccccc1	1.096
COC1(CC(=O)c2nc3ccc4ccccc4c3[nH]2)CCCC1	1.000
CC(=O)Nc1ccccc1NC(=O)c1ccc2c(c1)CCCC2	0.000

## C7H10BN3O3S (±0.03 eV)

isomer	ΔH relative to the lowest isomer listed (eV)
OB(O)N(O)[C@@H]1SCCc2cncnc21	1.571
NCc1cnc(S)c(B(O)OC(N)=O)c1	0.000

## C11H17N5O2 (±0.012 eV)

isomer	ΔH relative to the lowest isomer listed (eV)
O=C(Nc1cocn1)[C@@H]1C[C@@H]2NNC[C@@H]2CCN1	0.148
O=C(Nc1cocn1)[C@@H]1C[C@H]2NNC[C@@H]2CCN1	0.118
O=C(Nc1cocn1)[C@@H]1C[C@H]2NNC[C@H]2CCN1	0.085
O=C(Nc1cocn1)[C@@H]1C[C@@H]2NNC[C@H]2CCN1	0.000